**Calculated conformers (isolated molecules, atoms numbered as in the SMILES, hydrogens last, from a machine-learned potential, ±0.004 eV)**

C1CC[C@@H]2[C@H](CNC1)CNCCC[C@H]2OCc1nn[nH]n1:

conformer: shape | relative energy (eV)
1: C13-C14-O15-C16 -77°; C14-O15-C16-C17 -73°; O15-C16-C17-N18 -81° | 0.000
2: C13-C14-O15-C16 -99°; C14-O15-C16-C17 63°; O15-C16-C17-N18 79° | 0.008
3: C13-C14-O15-C16 -84°; C14-O15-C16-C17 177°; O15-C16-C17-N18 -92° | 0.008
4: C13-C14-O15-C16 -84°; C14-O15-C16-C17 178°; O15-C16-C17-N18 87° | 0.011
5: C13-C14-O15-C16 -93°; C14-O15-C16-C17 -68°; O15-C16-C17-N18 115° | 0.051

C1CC[C@@H]2[C@@H]3CCN[C@H]3O[C@H]2NC1:

conformer: shape; relative energy (eV)
1: differs in other angles; 0.000
2: differs in other angles; 0.049
3: differs in other angles; 0.104

C1CC[C@@H]2[C@H]3CCN[C@@H]3O[C@@H]2NC1:

1: differs in other angles; 0.000
2: differs in other angles; 0.023
3: differs in other angles; 0.066
4: differs in other angles; 0.101
5: differs in other angles; 0.176

C1CC[C@@H]2[C@@H](NC1)OCS[C@@H]2CNc1nnsn1:

conformer: shape | relative energy (eV)
1: S10-C11-C12-N13 57°; C11-C12-N13-C14 170°; C12-N13-C14-N15 167°; C3 on C4 equatorial; N6 on C5 equatorial; C12 on C11 axial | 0.000
2: S10-C11-C12-N13 62°; C11-C12-N13-C14 71°; C12-N13-C14-N15 19° | 0.066
3: S10-C11-C12-N13 -68°; C11-C12-N13-C14 -179°; C12-N13-C14-N15 -170°; hydrogen bond N13-H···O8 2.14 Å | 0.083
4: S10-C11-C12-N13 59°; C11-C12-N13-C14 165°; C12-N13-C14-N15 165° | 0.091
5: S10-C11-C12-N13 -180°; C11-C12-N13-C14 -65°; C12-N13-C14-N15 171° | 0.133

C1CC[C@@H]2[C@H](CNc3nnsn3)SCO[C@@H]2NC1:

1: C4-C5-C6-N7 52°; C5-C6-N7-C8 67°; C6-N7-C8-N9 -167°; C3 on C4 axial; C6 on C5 equatorial; N17 on C16 equatorial | 0.000
2: C4-C5-C6-N7 167°; C5-C6-N7-C8 -70°; C6-N7-C8-N9 167°; C3 on C4 axial; C6 on C5 equatorial; N17 on C16 equatorial | 0.008
3: C4-C5-C6-N7 169°; C5-C6-N7-C8 -176°; C6-N7-C8-N9 -167°; C3 on C4 axial; C6 on C5 equatorial; N17 on C16 equatorial | 0.029
4: C4-C5-C6-N7 53°; C5-C6-N7-C8 67°; C6-N7-C8-N9 18°; C3 on C4 axial; C6 on C5 equatorial; N17 on C16 equatorial | 0.056
5: C4-C5-C6-N7 168°; C5-C6-N7-C8 93°; C6-N7-C8-N9 -163°; C3 on C4 axial; C6 on C5 equatorial; N17 on C16 equatorial | 0.074

C1CC[C@@H]2[C@H](NC1)OCS[C@H]2CNc1nnsn1:

1: S10-C11-C12-N13 -61°; C11-C12-N13-C14 -72°; C12-N13-C14-N15 165° | 0.000
2: S10-C11-C12-N13 -70°; C11-C12-N13-C14 -72°; C12-N13-C14-N15 165° | 0.026
3: S10-C11-C12-N13 -59°; C11-C12-N13-C14 96°; C12-N13-C14-N15 -165° | 0.044
4: S10-C11-C12-N13 -61°; C11-C12-N13-C14 90°; C12-N13-C14-N15 22° | 0.066